Calculated vibrations (gas phase, harmonic)

**CC(=O)C[C@H](N)C[S@](C)=O, C6H13NO2S**

Harmonic vibrations (cm^-1): 49, 68, 84, 160, 166, 176, 195, 215, 268, 276, 320, 352, 369, 406, 442, 476, 483, 654, 703, 731, 790, 838, 881, 897, 931, 954, 978, 993, 1017, 1082, 1106, 1145, 1158, 1187, 1230, 1248, 1291, 1335, 1382, 1387, 1417, 1421, 1442, 1454, 1456, 1474, 1476, 1486, 1651, 1762, 3037, 3038, 3042, 3044, 3047, 3110, 3112, 3117, 3150, 3160, 3163, 3495, 3586
Zero-point energy: 506 kJ/mol
Entropy at 298.15 K (vibrations below 60 cm^-1 counted as 60): 452.6 J/(mol K)
Rotational constants (GHz): 1.514, 0.869, 0.667

**CC(=O)C[C@H](N)Cc1ccc(Cl)cc1, C11H14ClNO**

Harmonic vibrations (cm^-1): 23, 38, 41, 57, 100, 107, 134, 182, 235, 263, 325, 338, 356, 380, 409, 417, 447, 468, 492, 536, 620, 643, 673, 734, 811, 824, 837, 844, 868, 884, 923, 964, 968, 983, 994, 1020, 1036, 1080, 1120, 1123, 1164, 1176, 1194, 1197, 1234, 1252, 1282, 1304, 1313, 1339, 1369, 1393, 1399, 1432, 1438, 1444, 1474, 1484, 1486, 1531, 1620, 1647, 1660, 1770, 2977, 3023, 3036, 3045, 3068, 3088, 3116, 3164, 3174, 3182, 3210, 3212, 3495, 3576
Zero-point energy: 606 kJ/mol
Entropy at 298.15 K (vibrations below 60 cm^-1 counted as 60): 506.6 J/(mol K)
Rotational constants (GHz): 2.067, 0.201, 0.199

**CC(=O)C[C@H](N)OC(F)(F)F, C5H8F3NO2**

Harmonic vibrations (cm^-1): 26, 37, 75, 90, 144, 189, 212, 306, 323, 370, 432, 450, 477, 504, 513, 592, 639, 651, 722, 780, 834, 856, 882, 956, 986, 998, 1062, 1152, 1177, 1194, 1221, 1266, 1292, 1335, 1390, 1411, 1420, 1451, 1466, 1473, 1486, 1663, 1779, 3043, 3058, 3103, 3111, 3115, 3168, 3530, 3632
Zero-point energy: 371 kJ/mol
Entropy at 298.15 K (vibrations below 60 cm^-1 counted as 60): 442.8 J/(mol K)
Rotational constants (GHz): 1.956, 0.626, 0.577

**CC(=O)C[C@H](N)c1ccc([N+](=O)[O-])cc1, C10H12N2O3**

Harmonic vibrations (cm^-1): 22, 36, 47, 56, 75, 101, 143, 181, 203, 261, 300, 326, 356, 372, 419, 436, 463, 512, 536, 540, 590, 640, 677, 708, 767, 799, 826, 852, 859, 872, 893, 940, 957, 987, 992, 1007, 1034, 1078, 1117, 1128, 1136, 1190, 1193, 1202, 1223, 1267, 1326, 1338, 1347, 1385, 1388, 1398, 1420, 1441, 1451, 1474, 1486, 1533, 1584, 1648, 1654, 1661, 1770, 2995, 3032, 3046, 3077, 3117, 3166, 3182, 3206, 3234, 3234, 3498, 3582
Zero-point energy: 562 kJ/mol
Entropy at 298.15 K (vibrations below 60 cm^-1 counted as 60): 509.4 J/(mol K)
Rotational constants (GHz): 1.789, 0.230, 0.226

**CC(=O)CC[C@H](N)F, C5H10FNO**

Harmonic vibrations (cm^-1): 38, 83, 117, 140, 246, 262, 328, 406, 428, 470, 500, 526, 617, 761, 813, 822, 911, 959, 977, 1007, 1049, 1080, 1158, 1199, 1212, 1247, 1330, 1350, 1381, 1393, 1409, 1459, 1470, 1474, 1486, 1492, 1669, 1777, 3031, 3044, 3067, 3072, 3080, 3115, 3125, 3166, 3527, 3626
Zero-point energy: 400 kJ/mol
Entropy at 298.15 K (vibrations below 60 cm^-1 counted as 60): 391.4 J/(mol K)
Rotational constants (GHz): 4.085, 1.113, 1.058

**CC(=O)CC[C@H](N)[S@](C)=O, C6H13NO2S**

Harmonic vibrations (cm^-1): 29, 42, 57, 98, 110, 177, 200, 227, 252, 268, 289, 322, 363, 440, 446, 464, 523, 601, 684, 705, 769, 819, 891, 916, 943, 949, 965, 986, 1041, 1078, 1087, 1164, 1167, 1202, 1218, 1252, 1326, 1338, 1380, 1390, 1412, 1415, 1450, 1453, 1475, 1476, 1482, 1486, 1667, 1770, 3036, 3041, 3045, 3047, 3085, 3099, 3110, 3116, 3146, 3157, 3164, 3453, 3580
Zero-point energy: 504 kJ/mol
Entropy at 298.15 K (vibrations below 60 cm^-1 counted as 60): 465.7 J/(mol K)
Rotational constants (GHz): 2.520, 0.538, 0.514